# Isomers, computed (gas phase, 298.15 K)

## C4H8NO2P (±0.008 eV)

isomer: ΔH relative to the lowest isomer listed (eV)
- CP(C)/C=C\[N+](=O)[O-]: 0.030
- CP(C)/C=C/[N+](=O)[O-]: 0.000

## C10H9N (±0.02 eV)

- C1=CC(c2ccncc2)C=C1: 0.379
- C=Cc1cccc(CC#N)c1: 0.000
- C#C[C@@H]1C[C@H]1c1ccncc1: 2.010
- C#Cc1ncccc1C1CC1: 1.993
- C=CCC#Cc1ccncc1: 1.651

## C8H13FO2S (±0.01 eV)

- C=C[C@@H](CF)OC/C=C\[S@@](C)=O: 0.158
- C=C[C@@H](CF)OC/C=C/[S@](C)=O: 0.003
- C=C[C@@H](CF)OC/C=C\[S@](C)=O: 0.067
- C=C[C@@H](CF)OC/C=C/[S@@](C)=O: 0.000

## C7H13NO2 (±0.009 eV)

- CC(C)[C@@H]1COC(=O)[C@H]1N: 0.000
- CC(C)[C@@H]1COC(=O)[C@@H]1N: 0.064